Conformers (calculated, gas phase, atoms numbered as in the SMILES, hydrogens last, ±0.1 kcal/mol)

**C[C@@H]1C[C@H]2[C@@H](C[C@@H]1NCn1nnnc1O)[C@H](N(C)C)CN2C(N)=O**

conformer	shape	energy above the lowest (kcal/mol)
1	C6-C7-N8-C9 70°; C7-N8-C9-N10 56°; N8-C9-N10-N11 69°; N13-C14-O15-H39 2°; C5-C16-N17-C18 -57°; C1 on C2 axial; N21 on C4 axial; C16 on C5 equatorial; N8 on C7 equatorial	0.00
2	C6-C7-N8-C9 70°; C7-N8-C9-N10 56°; N8-C9-N10-N11 73°; N13-C14-O15-H39 1°; C5-C16-N17-C18 170°; C1 on C2 axial; N21 on C4 axial; C16 on C5 equatorial; N8 on C7 equatorial	1.77
3	C6-C7-N8-C9 167°; C7-N8-C9-N10 -59°; N8-C9-N10-N11 99°; N13-C14-O15-H39 2°; C5-C16-N17-C18 -43°	2.75
4	C6-C7-N8-C9 64°; C7-N8-C9-N10 -94°; N8-C9-N10-N11 150°; N13-C14-O15-H39 -165°; C5-C16-N17-C18 168°; hydrogen bond O15-H···N8 1.89 Å	2.76
5	C6-C7-N8-C9 69°; C7-N8-C9-N10 54°; N8-C9-N10-N11 69°; N13-C14-O15-H39 2°; C5-C16-N17-C18 -45°	3.42

**C[C@@H]1C[C@@H]2[C@H](CC[C@@H]1[N+](=O)[O-])C[C@@H]2Cc1ccnnn1**

conformer	shape	energy above the lowest (kcal/mol)
1	C7-C8-N9-O10 159°; C12-C13-C14-C15 -175°; C13-C14-C15-C16 176°	0.00
2	C7-C8-N9-O10 159°; C12-C13-C14-C15 64°; C13-C14-C15-C16 83°	0.14
3	C7-C8-N9-O10 159°; C12-C13-C14-C15 -177°; C13-C14-C15-C16 129°	0.14
4	C7-C8-N9-O10 -26°; C12-C13-C14-C15 71°; C13-C14-C15-C16 80°	0.38
5	C7-C8-N9-O10 159°; C12-C13-C14-C15 -176°; C13-C14-C15-C16 -57°	0.67

**C[C@@H]1C[C@@H]2[C@H](CC[C@H]1[N+](=O)[O-])C[C@@H]2Cc1ccnnn1**

conformer	shape	energy above the lowest (kcal/mol)
1	C7-C8-N9-O10 -110°; C12-C13-C14-C15 177°; C13-C14-C15-C16 -82°	0.00
2	C7-C8-N9-O10 69°; C12-C13-C14-C15 -178°; C13-C14-C15-C16 -171°	0.25
3	C7-C8-N9-O10 66°; C12-C13-C14-C15 174°; C13-C14-C15-C16 -149°	0.30
4	C7-C8-N9-O10 68°; C12-C13-C14-C15 64°; C13-C14-C15-C16 84°	0.42

**C[C@@H]1C[C@@H]2[C@@H](CCOC(=O)[C@@H]3CCCSC3)CCN[C@@H]2CN1**

conformer	shape	energy above the lowest (kcal/mol)
1	C4-C5-C6-C7 -176°; C5-C6-C7-O8 54°; C6-C7-O8-C9 77°; C7-O8-C9-O10 6°; O8-C9-C11-C12 91°	0.00
2	C4-C5-C6-C7 -57°; C5-C6-C7-O8 -62°; C6-C7-O8-C9 163°; C7-O8-C9-O10 0°; O8-C9-C11-C12 -90°	1.90
3	C4-C5-C6-C7 -154°; C5-C6-C7-O8 67°; C6-C7-O8-C9 -168°; C7-O8-C9-O10 -3°; O8-C9-C11-C12 49°	2.18
4	C4-C5-C6-C7 -178°; C5-C6-C7-O8 55°; C6-C7-O8-C9 82°; C7-O8-C9-O10 1°; O8-C9-C11-C12 -75°	2.83
5	C4-C5-C6-C7 72°; C5-C6-C7-O8 -176°; C6-C7-O8-C9 -83°; C7-O8-C9-O10 -4°; O8-C9-C11-C12 -87°	3.45

**C[C@@H]1C[C@@H]2[C@@H](CCOC(=O)[C@@H]3CCCSC3)CCN[C@H]2CN1**

conformer	shape	energy above the lowest (kcal/mol)
1	C4-C5-C6-C7 56°; C5-C6-C7-O8 -178°; C6-C7-O8-C9 172°; C7-O8-C9-O10 6°; O8-C9-C11-C12 -178°	0.00
2	C4-C5-C6-C7 58°; C5-C6-C7-O8 -179°; C6-C7-O8-C9 82°; C7-O8-C9-O10 2°; O8-C9-C11-C12 154°	2.02
3	C4-C5-C6-C7 61°; C5-C6-C7-O8 -87°; C6-C7-O8-C9 128°; C7-O8-C9-O10 -3°; O8-C9-C11-C12 152°	2.17
4	C4-C5-C6-C7 52°; C5-C6-C7-O8 63°; C6-C7-O8-C9 82°; C7-O8-C9-O10 -4°; O8-C9-C11-C12 176°	3.21
5	C4-C5-C6-C7 56°; C5-C6-C7-O8 178°; C6-C7-O8-C9 83°; C7-O8-C9-O10 1°; O8-C9-C11-C12 -67°	3.72

**C[C@@H]1C[C@@H]2[C@H](CCOC(=O)[C@H]3CCCSC3)CCN[C@@H]2CN1**

conformer	shape	energy above the lowest (kcal/mol)
1	C4-C5-C6-C7 81°; C5-C6-C7-O8 -73°; C6-C7-O8-C9 111°; C7-O8-C9-O10 -7°; O8-C9-C11-C12 70°; C1 on C2 equatorial; C5 on C4 equatorial; N19 on C20 axial; C3 on C4 axial; C6 on C5 equatorial; C21 on C20 equatorial; C9 on C11 equatorial	0.00
2	C4-C5-C6-C7 53°; C5-C6-C7-O8 54°; C6-C7-O8-C9 81°; C7-O8-C9-O10 1°; O8-C9-C11-C12 166°	3.84
3	C4-C5-C6-C7 170°; C5-C6-C7-O8 -59°; C6-C7-O8-C9 178°; C7-O8-C9-O10 0°; O8-C9-C11-C12 167°	4.25
4	C4-C5-C6-C7 77°; C5-C6-C7-O8 -64°; C6-C7-O8-C9 -179°; C7-O8-C9-O10 1°; O8-C9-C11-C12 75°	4.28
5	C4-C5-C6-C7 166°; C5-C6-C7-O8 78°; C6-C7-O8-C9 83°; C7-O8-C9-O10 3°; O8-C9-C11-C12 89°	4.78